Computed bond dissociation enthalpies (gas phase, 298.15 K, some bonds left out, ±0.5 kcal/mol)

CCC(Cl)C(=O)OC:

bond,radicals formed,bond dissociation enthalpy (kcal/mol)
C-H,[CH2]CC(Cl)C(=O)OC + hydrogen atom ([H]),101.6
C-H,[CH2]OC(=O)C(Cl)CC + hydrogen atom ([H]),99.7
C-H,C[CH]C(Cl)C(=O)OC + hydrogen atom ([H]),99.3
C-O,CCC(Cl)[C]=O + methoxy radical (C[O]),99.3
C-C,methyl radical ([CH3]) + [CH2]C(Cl)C(=O)OC,90.0
C-H,CC[C](Cl)C(=O)OC + hydrogen atom ([H]),89.5
C-O,CCC(Cl)C([O])=O + methyl radical ([CH3]),88.2
C-C,CC[CH]Cl + CO[C]=O,88.0
C-C,ethyl radical ([CH2]C) + COC(=O)[CH]Cl,82.4
C-Cl,CC[CH]C(=O)OC + chlorine atom ([Cl]),75.8

FC(F)C1CN1:

bond,radicals formed,bond dissociation enthalpy (kcal/mol)
C-F,fluorine atom ([F]) + F[CH]C1CN1,118.6
C-H,FC(F)[C]1CN1 + hydrogen atom ([H]),105.8
C-H,FC(F)C1[CH]N1 + hydrogen atom ([H]),105.0
C-C,F[CH]F + [CH]1CN1,101.1
C-H,F[C](F)C1CN1 + hydrogen atom ([H]),100.9
N-H,FC(F)C1C[N]1 + hydrogen atom ([H]),96.4

CN(C)C1CCCC1O:

bond,radicals formed,bond dissociation enthalpy (kcal/mol)
C-H,CN(C)C1CC[CH]C1O + hydrogen atom ([H]),98.3
C-H,CN(C)C1[CH]CCC1O + hydrogen atom ([H]),97.5
C-O,CN(C)C1[CH]CCC1 + hydroxyl radical ([OH]),96.7
C-H,CN(C)C1C[CH]CC1O + hydrogen atom ([H]),96.6
C-H,CN(C)C1CCC[C]1O + hydrogen atom ([H]),94.0
C-H,[CH2]N(C)C1CCCC1O + hydrogen atom ([H]),93.7
C-H,CN(C)[C]1CCCC1O + hydrogen atom ([H]),90.8
C-N,C[N]C + OC1[CH]CCC1,79.7
C-N,methyl radical ([CH3]) + C[N]C1CCCC1O,77.9

C=COCC(=C)P(C)C:

bond,radicals formed,bond dissociation enthalpy (kcal/mol)
C-H,[CH]=COCC(=C)P(C)C + hydrogen atom ([H]),112.8
C-H,C=[C]OCC(=C)P(C)C + hydrogen atom ([H]),110.0
C-H,[CH]=C(COC=C)P(C)C + hydrogen atom ([H]),109.9
C-O,vinyl radical ([CH]=C) + C=C(C[O])P(C)C,100.7
C-H,[CH2]P(C)C(=C)COC=C + hydrogen atom ([H]),96.9
C-C,[CH2]OC=C + C=[C]P(C)C,89.6
C-H,C=CO[CH]C(=C)P(C)C + hydrogen atom ([H]),83.0
C-P,C=[C]COC=C + C[P]C,82.4
C-P,C=COCC(=C)[P]C + methyl radical ([CH3]),70.5
C-O,C=C[O] + [CH2]C(=C)P(C)C,52.2

CCC=CC(C)(C)C:

bond,radicals formed,bond dissociation enthalpy (kcal/mol)
C-H,CCC=[C]C(C)(C)C + hydrogen atom ([H]),108.1
C-H,CC[C]=CC(C)(C)C + hydrogen atom ([H]),107.7
C-H,[CH2]C(C)(C)C=CCC + hydrogen atom ([H]),102.3
C-H,[CH2]CC=CC(C)(C)C + hydrogen atom ([H]),101.5
C-C,ethyl radical ([CH2]C) + [CH]=CC(C)(C)C,99.7
C-C,[CH]=CCC + tert-butyl radical (C[C](C)C),98.2
C-H,C[CH]C=CC(C)(C)C + hydrogen atom ([H]),84.9
C-C,methyl radical ([CH3]) + [CH2]C=CC(C)(C)C,75.3
C-C,CCC=C[C](C)C + methyl radical ([CH3]),73.4

NCC1CN1:

bond,radicals formed,bond dissociation enthalpy (kcal/mol)
C-H,NCC1[CH]N1 + hydrogen atom ([H]),104.7
C-H,NC[C]1CN1 + hydrogen atom ([H]),104.3
N-H,[NH]CC1CN1 + hydrogen atom ([H]),99.8
N-H,NCC1C[N]1 + hydrogen atom ([H]),94.8
C-C,[CH2]N + [CH]1CN1,90.0
C-H,N[CH]C1CN1 + hydrogen atom ([H]),89.6
C-N,amino radical ([NH2]) + [CH2]C1CN1,83.5